## Vibrations, computed (isolated molecules, harmonic)

### CC(=O)O[C@H](C[C@H]1CO1)c1ccc(N)cc1, C12H15NO3

Frequencies (harmonic, cm-1): 24, 38, 47, 47, 61, 84, 102, 139, 169, 216, 252, 285, 295, 304, 367, 387, 414, 435, 483, 509, 562, 564, 608, 623, 649, 676, 739, 765, 793, 829, 840, 850, 875, 922, 949, 954, 971, 972, 996, 1033, 1059, 1071, 1084, 1091, 1113, 1139, 1148, 1163, 1179, 1197, 1235, 1245, 1276, 1290, 1308, 1310, 1325, 1355, 1370, 1403, 1412, 1461, 1476, 1480, 1481, 1488, 1536, 1561, 1636, 1657, 1675, 1801, 3045, 3064, 3092, 3106, 3110, 3140, 3140, 3167, 3174, 3181, 3184, 3192, 3205, 3569, 3672
Zero-point energy: 160.0 kcal/mol
Entropy at 298.15 K (vibrations below 60 cm^-1 counted as 60): 538.4 J/(mol K)
Rotational constants (GHz): 0.540, 0.416, 0.275

### CC(=O)O[C@H](C[C@@H]1CO1)c1ccc(N)cc1, C12H15NO3

Frequencies (harmonic, cm-1): 25, 43, 44, 51, 64, 80, 91, 149, 169, 215, 236, 282, 294, 310, 364, 389, 415, 437, 464, 539, 542, 570, 610, 637, 648, 666, 745, 779, 814, 829, 838, 849, 864, 902, 948, 955, 967, 971, 990, 1033, 1047, 1071, 1091, 1092, 1113, 1142, 1154, 1163, 1181, 1198, 1231, 1265, 1274, 1287, 1294, 1307, 1331, 1356, 1377, 1401, 1412, 1455, 1469, 1477, 1480, 1488, 1535, 1561, 1636, 1658, 1675, 1801, 3047, 3064, 3090, 3105, 3111, 3139, 3148, 3166, 3171, 3180, 3184, 3190, 3206, 3564, 3667
Zero-point energy: 159.9 kcal/mol
Entropy at 298.15 K (vibrations below 60 cm^-1 counted as 60): 539.4 J/(mol K)
Rotational constants (GHz): 0.746, 0.316, 0.256

### CC(=O)O[C@H](C[C@H]1CO1)c1cccs1, C10H12O3S

Frequencies (harmonic, cm-1): 18, 48, 48, 49, 68, 86, 107, 162, 193, 225, 292, 318, 329, 428, 489, 500, 554, 590, 598, 642, 672, 690, 714, 763, 792, 852, 867, 877, 916, 922, 939, 962, 996, 1057, 1061, 1072, 1075, 1099, 1108, 1143, 1164, 1178, 1219, 1232, 1271, 1275, 1290, 1309, 1357, 1368, 1410, 1417, 1461, 1479, 1481, 1484, 1487, 1536, 1585, 1804, 3046, 3066, 3096, 3109, 3113, 3139, 3141, 3183, 3208, 3218, 3230, 3254
Zero-point energy: 128.6 kcal/mol
Entropy at 298.15 K (vibrations below 60 cm^-1 counted as 60): 508.1 J/(mol K)
Rotational constants (GHz): 0.643, 0.534, 0.361

### CC(=O)O[C@H](C[C@@H]1CO1)c1cccs1, C10H12O3S

Frequencies (harmonic, cm-1): 28, 46, 52, 56, 66, 81, 92, 173, 209, 215, 273, 319, 334, 418, 442, 529, 537, 594, 601, 644, 669, 712, 718, 769, 827, 849, 856, 876, 882, 922, 932, 961, 1020, 1040, 1062, 1071, 1082, 1099, 1107, 1148, 1159, 1181, 1220, 1234, 1262, 1272, 1290, 1320, 1361, 1371, 1411, 1419, 1459, 1479, 1480, 1483, 1487, 1538, 1581, 1798, 3049, 3064, 3084, 3100, 3113, 3122, 3139, 3181, 3209, 3216, 3229, 3254
Zero-point energy: 128.5 kcal/mol
Entropy at 298.15 K (vibrations below 60 cm^-1 counted as 60): 510.2 J/(mol K)
Rotational constants (GHz): 0.804, 0.443, 0.332

### CC(=O)O[C@H](CC=O)OC(F)(F)F, C6H7F3O4

Frequencies (harmonic, cm-1): 35, 44, 54, 78, 94, 108, 122, 168, 222, 225, 257, 333, 416, 446, 461, 526, 588, 607, 644, 656, 691, 719, 758, 893, 908, 935, 979, 1033, 1072, 1087, 1117, 1145, 1221, 1235, 1250, 1286, 1308, 1344, 1400, 1417, 1423, 1435, 1466, 1479, 1487, 1784, 1838, 2948, 3055, 3068, 3100, 3144, 3144, 3186
Zero-point energy: 86.4 kcal/mol
Entropy at 298.15 K (vibrations below 60 cm^-1 counted as 60): 486.6 J/(mol K)
Rotational constants (GHz): 1.097, 0.616, 0.469

### CC(=O)O[C@H](CC=O)S(C)(=O)=O, C6H10O5S

Frequencies (harmonic, cm-1): 56, 72, 83, 101, 111, 118, 131, 212, 223, 236, 268, 290, 315, 347, 418, 466, 489, 546, 594, 636, 647, 723, 770, 789, 899, 944, 987, 990, 1017, 1038, 1070, 1114, 1142, 1180, 1219, 1261, 1297, 1342, 1352, 1369, 1392, 1413, 1418, 1454, 1459, 1475, 1481, 1487, 1777, 1814, 2971, 3046, 3059, 3067, 3106, 3116, 3146, 3170, 3179, 3185
Zero-point energy: 104.5 kcal/mol
Entropy at 298.15 K (vibrations below 60 cm^-1 counted as 60): 481.6 J/(mol K)
Rotational constants (GHz): 1.249, 0.671, 0.561